## Tautomeric equilibria, calculated (gas phase, 298.15 K, ±0.018 eV)

{"tautomer_a": "C=C(O)C=CCCC(=C)C", "tautomer_b": "C=C(C)CC=CCC(C)=O", "delta_h_a_to_b_ev": -0.386, "delta_g_a_to_b_ev": -0.429, "b_at_equilibrium": ">99"}
{"tautomer_a": "C=C(C)CC=CC=C(C)O", "tautomer_b": "C=C(C)CC=CCC(C)=O", "delta_h_a_to_b_ev": -0.246, "delta_g_a_to_b_ev": -0.261, "b_at_equilibrium": ">99"}
{"tautomer_a": "C=C(C)CC=CCC(=C)O", "tautomer_b": "C=C(C)CC=CCC(C)=O", "delta_h_a_to_b_ev": -0.482, "delta_g_a_to_b_ev": -0.512, "b_at_equilibrium": ">99"}
{"tautomer_a": "C=C(C)CCC=CC(C)=O", "tautomer_b": "C=C(C)CC=CCC(C)=O", "delta_h_a_to_b_ev": 0.083, "delta_g_a_to_b_ev": 0.059, "b_at_equilibrium": 9}
{"tautomer_a": "C=CC=CCC(=N)O", "tautomer_b": "C=CC=CCC(N)=O", "delta_h_a_to_b_ev": -0.441, "delta_g_a_to_b_ev": -0.458, "b_at_equilibrium": ">99"}
{"tautomer_a": "CC=CC=CC(N)=O", "tautomer_b": "C=CC=CCC(N)=O", "delta_h_a_to_b_ev": 0.205, "delta_g_a_to_b_ev": 0.224, "b_at_equilibrium": "<1"}
{"tautomer_a": "CC=CC=CC(=N)O", "tautomer_b": "C=CC=CCC(N)=O", "delta_h_a_to_b_ev": -0.258, "delta_g_a_to_b_ev": -0.276, "b_at_equilibrium": ">99"}
{"tautomer_a": "C=CC=CC=C(N)O", "tautomer_b": "C=CC=CCC(N)=O", "delta_h_a_to_b_ev": -0.720, "delta_g_a_to_b_ev": -0.723, "b_at_equilibrium": ">99"}
{"tautomer_a": "C=CC=CCNC(=C)O", "tautomer_b": "C=CC=CCNC(C)=O", "delta_h_a_to_b_ev": -1.072, "delta_g_a_to_b_ev": -1.110, "b_at_equilibrium": ">99"}
{"tautomer_a": "C=CC=CCN=C(C)O", "tautomer_b": "C=CC=CCNC(C)=O", "delta_h_a_to_b_ev": -0.565, "delta_g_a_to_b_ev": -0.580, "b_at_equilibrium": ">99"}